**Computed reaction energies (gas phase, 298.15 K, from a machine-learned potential, ±1.8 kJ/mol)**

| reaction | type | ΔH (kJ/mol) |
| --- | --- | --- |
| CCC[SiH3] + chlorine (ClCl) → CC(Cl)C[SiH3] + hydrogen chloride (Cl) | chlorination of a saturated carbon | -132.1 |
| CCC[SiH3] + chlorine (ClCl) → [SiH3]CCCCl + hydrogen chloride (Cl) | chlorination of a saturated carbon | -121.0 |